Geometry (calculated, gas phase, Å, at the energy minimum)

16
C6H7BrN2
C -0.851 -1.416 -1.061
C 0.487 0.891 2.426
H -0.160 -1.203 0.951
H -1.898 -1.233 -0.822
C -0.595 -0.904 -2.408
H 1.101 -0.994 -0.257
H 0.525 2.504 1.109
C 0.722 1.436 1.093
C -0.129 0.744 0.034
Br 2.626 1.293 0.686
H -0.703 -2.495 -1.070
H -1.173 0.976 0.264
N 0.253 0.437 3.464
C 0.063 -0.763 -0.022
N -0.372 -0.468 -3.455
H 0.104 1.195 -0.931

Structure: N#CCCC[C@H](Br)C#N

28
C10H18
H -2.892 0.453 -0.373
H -0.862 -1.746 -0.974
C 2.100 2.057 -0.687
H 2.787 -0.837 0.189
H 1.276 1.595 1.224
C -2.120 -1.953 0.746
C 0.540 0.635 -0.498
C -0.326 -0.221 0.407
H 0.579 -1.161 2.191
H -3.109 -0.837 -1.556
H -2.627 -1.323 1.480
H 0.846 -2.050 0.707
H 0.309 2.234 -2.104
H -2.877 -2.569 0.259
C 0.804 -1.046 1.132
C 0.580 2.079 -1.062
H 0.943 -0.015 -1.287
C 1.697 1.019 0.391
H -1.854 0.383 -1.796
H 2.564 2.986 -0.364
H 2.687 1.608 -1.488
H -0.826 0.423 1.140
C -1.381 -1.088 -0.268
H 2.750 -0.257 1.856
H 0.037 2.780 -0.429
C 2.181 -0.312 0.929
C -2.364 -0.224 -1.048
H -1.442 -2.615 1.284

Structure: CC(C)[C@H]1CC[C@H]2CC[C@@H]21